Distorted molecules, computed positions (Å) and forces (eV/Å, ±0.009). Atoms in the order of the SMILES, hydrogens last

C=CCCSSCC(=O)OC

Energy above the relaxed shape: 6.191 eV

C1: at (1.290, -2.302, -2.348); force (-0.207, -7.140, -0.825)
C2: at (1.503, -1.106, -2.292); force (2.134, 11.302, -2.762)
C3: at (1.297, 0.013, -1.222); force (1.853, -0.128, -8.337)
C4: at (0.113, 0.799, -1.582); force (9.110, 7.264, -1.187)
S5: at (-1.302, 0.274, -1.893); force (-7.747, -1.470, -4.071)
S6: at (-1.766, -0.833, -0.429); force (-0.209, -4.117, 1.568)
C7: at (-2.336, 0.085, 0.935); force (-3.223, 1.475, -0.312)
C8: at (-1.215, 0.729, 1.737); force (-6.736, 8.916, -13.797)
O9: at (-0.859, 1.837, 1.309); force (1.349, -1.014, 1.768)
O10: at (-0.995, 0.033, 2.608); force (6.520, -6.920, 12.489)
C11: at (0.154, 0.532, 3.396); force (3.160, 0.346, 1.057)
H12: at (1.507, -3.027, -3.089); force (0.011, 0.143, -1.305)
H13: at (1.206, -2.762, -1.470); force (-1.267, -2.094, 3.693)
H14: at (1.818, -0.577, -3.269); force (-0.508, -0.737, 1.194)
H15: at (2.239, 0.507, -1.109); force (0.240, 1.123, -0.482)
H16: at (1.224, -0.439, -0.431); force (-1.526, -4.640, 8.806)
H17: at (0.127, 1.637, -0.915); force (-0.356, 0.580, 0.756)
H18: at (0.432, 1.458, -2.604); force (-0.847, -1.779, 2.086)
H19: at (-3.123, 0.762, 0.468); force (1.406, 0.084, 0.850)
H20: at (-3.002, -0.529, 1.573); force (0.792, -0.340, -0.320)
H21: at (1.161, 0.723, 2.753); force (-2.790, -0.646, 0.952)
H22: at (-0.091, 1.545, 3.829); force (0.003, -1.335, -0.418)
H23: at (0.473, -0.227, 4.203); force (-1.162, 1.129, -1.401)

C#C/C(CC(F)F)=N\O

Energy above the relaxed shape: 1.654 eV

C1: at (1.375, 1.653, 1.407); force (0.053, -0.014, 0.055)
C2: at (0.717, 1.147, 0.533); force (-0.024, -0.152, -0.077)
C3: at (-0.032, 0.469, -0.479); force (0.309, -2.690, -0.266)
C4: at (0.149, -1.008, -0.646); force (0.136, -0.053, 0.145)
C5: at (-0.236, -1.773, 0.596); force (0.021, 0.007, -0.058)
F6: at (0.018, -3.093, 0.405); force (-0.012, -0.053, 0.019)
F7: at (-1.568, -1.647, 0.824); force (-0.002, -0.008, 0.008)
N8: at (-0.862, 1.050, -1.269); force (1.692, -1.292, 1.548)
O9: at (-0.738, 2.327, -0.836); force (-5.976, 4.828, -5.391)
H10: at (1.946, 2.122, 2.171); force (-0.004, -0.011, -0.005)
H11: at (-0.469, -1.355, -1.472); force (-0.001, -0.008, -0.003)
H12: at (1.195, -1.232, -0.862); force (-0.008, -0.043, 0.003)
H13: at (0.290, -1.452, 1.494); force (-0.002, 0.004, 0.002)
H14: at (-1.588, 2.702, -1.671); force (3.816, -0.514, 4.022)